## Electron affinities of radicals, calculated (gas phase, 298.15 K, ±2 kJ/mol)

radical: anion | electron affinity (kJ/mol)
COc1ccc([NH])s1: COc1ccc([NH-])s1 | 115
O=C1[CH]C(C(F)(F)F)CCN1C(F)(F)F: O=C1[CH-]C(C(F)(F)F)CCN1C(F)(F)F | 237
C#CCNS(=O)(=O)[CH]C(N)=O: C#CCNS(=O)(=O)[CH-]C(N)=O | 300
C#CC[N]S(=O)(=O)CC(N)=O: C#CC[N-]S(=O)(=O)CC(N)=O | 348
[C]#CCNS(=O)(=O)CC(N)=O: [C-]#CCNS(=O)(=O)CC(N)=O | 367
C#CCNS(=O)(=O)CC([NH])=O: C#CCNS(=O)(=O)CC([NH-])=O | 369